**Reaction enthalpies from bond strengths (computed, isolated molecules, 298.15 K, bond dissociation enthalpies in kJ/mol, ±2 kJ/mol)**

NCC(CS)c1cccs1 + ammonia (N) → NS + CC(CN)c1cccs1: ΔH 60.3 kJ/mol
  broken: S-C in NCC(CS)c1cccs1 316.2, N-H in ammonia (N) 448.6
  formed: S-N in NS 278.6, C-H in CC(CN)c1cccs1 425.9